Calculated tautomers (gas phase, 298.15 K, ±0.5 kcal/mol):

tautomer A: tautomer B, ΔH (A to B) (kcal/mol), ΔG (A to B) (kcal/mol)
- C=C(O)Oc1nc(N)co1: CC(=O)Oc1nc(N)co1, -21.3, -22.2
- CC(=O)OC1=NC(=O)CO1: CC(=O)Oc1nc(O)co1, 8.6, 8.5
- C=C(O)OC1=NC(=O)CO1: CC(=O)Oc1nc(O)co1, -9.0, -10.2
- C=C(O)Oc1nc(O)co1: CC(=O)Oc1nc(O)co1, -21.5, -22.5
- C=C(O)OC1=NC(=S)CO1: CC(=O)Oc1nc(S)co1, -19.0, -20.7
- C=C(O)Oc1nc(S)co1: CC(=O)Oc1nc(S)co1, -20.8, -21.9
- CC(=O)OC1=NC(=S)CO1: CC(=O)Oc1nc(S)co1, -1.6, -2.2